Relaxed molecules: calculated positions (Å); atoms in the order of the SMILES, hydrogens last

atom	x (Å)	y (Å)	z (Å)
C1	1.179	0.691	-2.781
C2	1.060	0.017	-1.453
O3	1.959	-0.402	-0.772
O4	-0.246	-0.090	-1.097
N5	-0.428	-0.723	0.174
C6	-1.016	0.240	1.033
F7	-0.181	1.317	1.295
C8	-1.339	-0.441	2.357
O9	-2.431	-0.471	2.848
O10	-0.241	-0.988	2.893
H11	0.627	0.128	-3.529
H12	0.748	1.688	-2.726
H13	2.226	0.750	-3.055
H14	0.514	-0.956	0.494
H15	-1.928	0.632	0.593
H16	-0.504	-1.396	3.728

Bonds of each atom but hydrogen, with their lengths:
C1: C2 1.494, H11 1.087, H12 1.088, H13 1.084
C2: C1 1.494, O3 1.203, O4 1.358
O3: C2 1.203
O4: C2 1.358, N5 1.432
N5: O4 1.432, C6 1.418, H14 1.022
C6: N5 1.418, F7 1.388, C8 1.524, H15 1.086
F7: C6 1.388
C8: C6 1.524, O9 1.198, O10 1.339
O9: C8 1.198
O10: C8 1.339, H16 0.966

Double bonds: C2=O3, C8=O9

SMILES: CC(=O)ON[C@H](F)C(=O)O

atom	x (Å)	y (Å)	z (Å)
O1	0.377	0.446	1.965
C2	0.027	1.147	1.052
O3	-0.257	2.453	1.192
C4	-0.081	0.711	-0.387
C5	1.311	0.788	-1.037
O6	1.943	-0.467	-0.759
C7	1.011	-1.407	-0.467
O8	1.284	-2.542	-0.218
C9	-0.372	-0.779	-0.543
C10	-1.343	-1.439	0.408
Cl11	-2.928	-0.618	0.324
H12	-0.122	2.668	2.123
H13	-0.794	1.347	-0.901
H14	1.941	1.575	-0.632
H15	1.223	0.911	-2.117
H16	-0.722	-0.937	-1.568
H17	-1.495	-2.477	0.130
H18	-1.002	-1.378	1.434

Bonds of each atom but hydrogen, with their lengths:
O1: C2 1.203
C2: O1 1.203, O3 1.344, C4 1.507
O3: C2 1.344, H12 0.965
C4: C2 1.507, C5 1.538, C9 1.526, H13 1.085
C5: C4 1.538, O6 1.432, H14 1.086, H15 1.091
O6: C5 1.432, C7 1.356
C7: O6 1.356, O8 1.194, C9 1.521
O8: C7 1.194
C9: C4 1.526, C7 1.521, C10 1.511, H16 1.095
C10: C9 1.511, Cl11 1.787, H17 1.085, H18 1.083
Cl11: C10 1.787

Double bonds: O1=C2, C7=O8

SMILES: O=C(O)[C@H]1COC(=O)[C@H]1CCl

atom	x (Å)	y (Å)	z (Å)
C1	0.007	1.145	-3.795
O2	0.298	0.150	-2.841
C3	-0.317	0.430	-1.602
C4	0.099	-0.646	-0.613
C5	1.580	-0.590	-0.344
C6	2.124	-0.825	0.852
C7	1.323	-1.195	2.064
C8	-0.115	-1.559	1.702
C9	-0.705	-0.574	0.690
C10	-0.739	0.818	1.263
C11	-1.854	1.257	2.097
O12	-1.744	1.699	0.741
H13	0.380	2.121	-3.471
H14	0.499	0.863	-4.721
H15	-1.071	1.224	-3.967
H16	-0.014	1.424	-1.249
H17	-1.408	0.442	-1.712
H18	-0.127	-1.603	-1.095
H19	2.212	-0.344	-1.188
H20	3.199	-0.743	0.969
H21	1.800	-2.032	2.579
H22	1.337	-0.365	2.777
H23	-0.735	-1.592	2.599
H24	-0.132	-2.556	1.258
H25	-1.743	-0.848	0.478
H26	0.220	1.306	1.407
H27	-1.706	2.030	2.841
H28	-2.669	0.568	2.284

Bonds of each atom but hydrogen, with their lengths:
C1: O2 1.409, H13 1.094, H14 1.086, H15 1.094
O2: C1 1.409, C3 1.411
C3: O2 1.411, C4 1.520, H16 1.097, H17 1.097
C4: C3 1.520, C5 1.506, C9 1.533, H18 1.095
C5: C4 1.506, C6 1.335, H19 1.083
C6: C5 1.335, C7 1.499, H20 1.084
C7: C6 1.499, C8 1.527, H21 1.092, H22 1.094
C8: C7 1.527, C9 1.531, H23 1.091, H24 1.092
C9: C4 1.533, C8 1.531, C10 1.506, H25 1.094
C10: C9 1.506, C11 1.460, O12 1.435, H26 1.086
C11: C10 1.460, O12 1.430, H27 1.083, H28 1.083
O12: C10 1.435, C11 1.430

Double bond: C5=C6

SMILES: COC[C@H]1C=CCC[C@H]1[C@@H]1CO1

atom	x (Å)	y (Å)	z (Å)
C1	-1.037	1.343	-0.873
C2	-0.636	-0.108	-1.130
C3	-0.546	-0.365	-2.632
C4	-1.656	-1.054	-0.504
C5	0.746	-0.373	-0.560
O6	0.704	-0.128	0.858
C7	1.826	-0.208	1.549
S8	3.300	-0.602	0.987
C9	1.551	0.077	3.013
C10	0.540	1.115	3.208
N11	-0.254	1.941	3.360
H12	-2.006	1.548	-1.329
H13	-1.111	1.551	0.193
H14	-0.309	2.030	-1.308
H15	-1.517	-0.193	-3.098
H16	-0.249	-1.393	-2.842
H17	0.176	0.303	-3.104
H18	-1.380	-2.096	-0.677
H19	-2.640	-0.888	-0.944
H20	-1.735	-0.891	0.570
H21	1.497	0.287	-0.997
H22	1.061	-1.406	-0.719
H23	2.478	0.360	3.503
H24	1.196	-0.847	3.475

Bonds of each atom but hydrogen, with their lengths:
C1: C2 1.527, H12 1.090, H13 1.089, H14 1.091
C2: C1 1.527, C3 1.526, C4 1.526, C5 1.518
C3: C2 1.526, H15 1.091, H16 1.090, H17 1.091
C4: C2 1.526, H18 1.092, H19 1.091, H20 1.089
C5: C2 1.518, O6 1.440, H21 1.091, H22 1.092
O6: C5 1.440, C7 1.320
C7: O6 1.320, S8 1.626, C9 1.517
S8: C7 1.626
C9: C7 1.517, C10 1.462, H23 1.086, H24 1.092
C10: C9 1.462, N11 1.156
N11: C10 1.156

Double bond: C7=S8
Triple bond: C10#N11

SMILES: CC(C)(C)COC(=S)CC#N

atom	x (Å)	y (Å)	z (Å)
C1	-1.347	2.181	-0.014
N2	0.098	2.310	0.076
C3	0.780	1.240	0.089
N4	0.269	-0.056	0.028
C5	1.078	-1.177	0.049
C6	0.348	-2.489	-0.063
O7	2.283	-1.101	0.125
H8	-1.760	1.613	0.826
H9	-1.794	3.170	0.004
H10	-1.650	1.692	-0.944
H11	1.859	1.269	0.152
H12	-0.726	-0.184	-0.022
H13	0.454	-2.857	-1.082
H14	0.818	-3.205	0.604
H15	-0.711	-2.407	0.172

Bonds of each atom but hydrogen, with their lengths:
C1: N2 1.454, H8 1.095, H9 1.085, H10 1.094
N2: C1 1.454, C3 1.269
C3: N2 1.269, N4 1.394, H11 1.081
N4: C3 1.394, C5 1.383, H12 1.004
C5: N4 1.383, C6 1.506, O7 1.210
C6: C5 1.506, H13 1.089, H14 1.086, H15 1.088
O7: C5 1.210

Double bonds: N2=C3, C5=O7

SMILES: C/N=C\NC(C)=O

atom	x (Å)	y (Å)	z (Å)
C1	-0.296	-1.187	-2.595
C2	-0.163	-1.009	-1.157
C3	-0.065	-0.886	0.041
C4	0.061	-0.622	1.456
O5	-0.233	-1.424	2.311
C6	0.636	0.744	1.813
C7	0.025	1.855	1.005
O8	0.579	2.575	0.246
Cl9	-1.723	2.010	1.309
H10	0.555	-1.744	-2.983
H11	-0.336	-0.224	-3.098
H12	-1.203	-1.742	-2.826
H13	0.457	0.916	2.872
H14	1.707	0.740	1.606

Bonds of each atom but hydrogen, with their lengths:
C1: C2 1.455, H10 1.089, H11 1.087, H12 1.088
C2: C1 1.455, C3 1.208
C3: C2 1.208, C4 1.445
C4: C3 1.445, O5 1.209, C6 1.524
O5: C4 1.209
C6: C4 1.524, C7 1.503, H13 1.088, H14 1.091
C7: C6 1.503, O8 1.184, Cl9 1.781
O8: C7 1.184
Cl9: C7 1.781

Double bonds: C4=O5, C7=O8
Triple bond: C2#C3

SMILES: CC#CC(=O)CC(=O)Cl